# Vibrations, computed (isolated molecules, harmonic)

## C=C(C)/C=C\S, C5H8S

Harmonic vibrations (cm^-1): 64, 188, 191, 252, 286, 325, 425, 536, 650, 679, 708, 774, 845, 901, 957, 993, 1000, 1045, 1068, 1232, 1338, 1390, 1420, 1449, 1493, 1506, 1623, 1674, 2725, 3038, 3106, 3130, 3147, 3154, 3199, 3239
Zero-point energy: 298 kJ/mol
Entropy at 298.15 K (vibrations below 60 cm^-1 counted as 60): 351.9 J/(mol K)
Rotational constants (GHz): 6.393, 1.696, 1.352

## C=C(C)/C=C\c1ccc(C(F)(F)F)cc1, C12H11F3

Harmonic vibrations (cm^-1): 4, 25, 41, 60, 119, 156, 209, 230, 248, 259, 321, 370, 397, 410, 417, 438, 501, 564, 584, 589, 606, 643, 691, 721, 743, 772, 789, 802, 842, 861, 896, 916, 981, 992, 995, 998, 1038, 1044, 1064, 1090, 1125, 1176, 1196, 1205, 1205, 1256, 1322, 1340, 1348, 1358, 1408, 1430, 1438, 1462, 1491, 1502, 1555, 1618, 1646, 1667, 1687, 3047, 3118, 3131, 3137, 3146, 3158, 3186, 3189, 3208, 3213, 3238
Zero-point energy: 524 kJ/mol
Entropy at 298.15 K (vibrations below 60 cm^-1 counted as 60): 491.8 J/(mol K)
Rotational constants (GHz): 1.532, 0.265, 0.251

## C=C(/C=C/B(O)O)C(=O)O, C5H7BO4

Harmonic vibrations (cm^-1): 22, 41, 100, 108, 154, 204, 316, 346, 388, 451, 476, 517, 561, 581, 600, 616, 635, 707, 784, 828, 860, 882, 972, 986, 1018, 1033, 1036, 1146, 1239, 1301, 1357, 1377, 1413, 1430, 1451, 1632, 1674, 1798, 3144, 3163, 3186, 3270, 3780, 3863, 3893
Zero-point energy: 331 kJ/mol
Entropy at 298.15 K (vibrations below 60 cm^-1 counted as 60): 422.6 J/(mol K)
Rotational constants (GHz): 2.916, 0.618, 0.511